**Calculated conformers (gas phase, atoms numbered as in the SMILES, hydrogens last, ±0.004 eV)**

**O=CCSc1ncc(F)nc1S[C@H]1C[C@@H]1Cl**

| conformer | shape | energy above the lowest (eV) |
| --- | --- | --- |
| 1 | O1-C2-C3-S4 -129°; C2-C3-S4-C5 -82°; C3-S4-C5-N6 1°; N10-C11-S12-C13 -4°; C11-S12-C13-C14 -148° | 0.000 |
| 2 | O1-C2-C3-S4 -166°; C2-C3-S4-C5 63°; C3-S4-C5-N6 -4°; N10-C11-S12-C13 7°; C11-S12-C13-C14 76° | 0.001 |
| 3 | O1-C2-C3-S4 -167°; C2-C3-S4-C5 63°; C3-S4-C5-N6 -2°; N10-C11-S12-C13 3°; C11-S12-C13-C14 78° | 0.001 |
| 4 | O1-C2-C3-S4 6°; C2-C3-S4-C5 67°; C3-S4-C5-N6 9°; N10-C11-S12-C13 6°; C11-S12-C13-C14 77° | 0.030 |

**C=C[C@H](F)OC(=O)COC(F)(F)F**

| conformer | shape | energy above the lowest (eV) |
| --- | --- | --- |
| 1 | C1-C2-C3-F4 -122°; C2-C3-O5-C6 -157°; C3-O5-C6-O7 4°; O5-C6-C8-O9 -177°; C6-C8-O9-C10 94° | 0.000 |
| 2 | C1-C2-C3-F4 -120°; C2-C3-O5-C6 -159°; C3-O5-C6-O7 3°; O5-C6-C8-O9 -177°; C6-C8-O9-C10 -97° | 0.007 |
| 3 | C1-C2-C3-F4 -120°; C2-C3-O5-C6 -160°; C3-O5-C6-O7 3°; O5-C6-C8-O9 -179°; C6-C8-O9-C10 -178° | 0.012 |
| 4 | C1-C2-C3-F4 -119°; C2-C3-O5-C6 -158°; C3-O5-C6-O7 1°; O5-C6-C8-O9 -21°; C6-C8-O9-C10 -87° | 0.012 |
| 5 | C1-C2-C3-F4 128°; C2-C3-O5-C6 -159°; C3-O5-C6-O7 4°; O5-C6-C8-O9 -179°; C6-C8-O9-C10 -179° | 0.043 |

19
C=C[C@H](F)OC(=O)COC(F)(F)F conformer 1, 0.000 eV
C -2.216 -2.341 1.899
C -2.283 -1.077 1.495
C -1.113 -0.167 1.590
F -1.428 0.930 2.350
O -0.813 0.303 0.293
C 0.458 0.739 0.101
O 1.334 0.696 0.909
C 0.555 1.297 -1.302
O 1.874 1.711 -1.606
C 2.628 0.790 -2.229
F 2.182 0.534 -3.465
F 3.856 1.253 -2.317
F 2.648 -0.379 -1.586
H -3.066 -3.003 1.825
H -1.303 -2.747 2.315
H -3.186 -0.651 1.078
H -0.235 -0.634 2.028
H 0.183 0.563 -2.015
H -0.075 2.181 -1.363

19
C=C[C@H](F)OC(=O)COC(F)(F)F conformer 2, 0.007 eV
C -0.389 1.793 3.534
C -0.720 0.720 2.823
C -0.972 0.797 1.361
F -2.249 0.382 1.083
O -0.094 -0.101 0.714
C 0.129 0.140 -0.604
O -0.311 1.061 -1.221
C 1.052 -0.938 -1.128
O 1.383 -0.719 -2.486
C 0.636 -1.402 -3.371
F 0.975 -1.012 -4.581
F 0.840 -2.723 -3.279
F -0.671 -1.209 -3.200
H -0.214 1.729 4.598
H -0.286 2.764 3.069
H -0.832 -0.258 3.272
H -0.850 1.796 0.949
H 1.980 -0.905 -0.563
H 0.594 -1.914 -0.971

19
C=C[C@H](F)OC(=O)COC(F)(F)F conformer 3, 0.012 eV
C -2.672 2.129 -2.087
C -1.571 2.253 -1.354
C -1.386 1.498 -0.089
F -1.221 2.370 0.957
O -0.195 0.745 -0.192
C -0.091 -0.304 0.664
O -0.933 -0.653 1.433
C 1.258 -0.941 0.455
O 1.353 -2.049 1.334
C 2.524 -2.699 1.279
F 2.774 -3.197 0.063
F 2.484 -3.694 2.139
F 3.560 -1.911 1.587
H -2.806 2.689 -3.001
H -3.471 1.463 -1.789
H -0.764 2.918 -1.632
H -2.219 0.844 0.154
H 2.032 -0.204 0.665
H 1.343 -1.257 -0.585

19
C=C[C@H](F)OC(=O)COC(F)(F)F conformer 4, 0.012 eV
C 2.685 1.493 1.400
C 1.577 1.793 0.729
C 1.258 1.151 -0.571
F 1.175 2.097 -1.559
O -0.020 0.555 -0.463
C -0.278 -0.431 -1.341
O 0.483 -0.841 -2.170
C -1.692 -0.958 -1.215
O -2.313 -0.684 0.034
C -2.073 -1.595 0.990
F -0.768 -1.835 1.151
F -2.568 -1.146 2.124
F -2.643 -2.773 0.716
H 2.916 1.963 2.344
H 3.388 0.764 1.021
H 0.860 2.517 1.091
H 1.989 0.409 -0.881
H -1.680 -2.023 -1.434
H -2.297 -0.455 -1.965

**OC/C=C/C=C/C=C\[C@H]1CO1**

| conformer | shape | energy above the lowest (eV) |
| --- | --- | --- |
| 1 | H12-O1-C2-C3 -56°; O1-C2-C3-C4 121°; C3-C4-C5-C6 -179°; C5-C6-C7-C8 -179°; C7-C8-C9-C10 150° | 0.000 |
| 2 | H12-O1-C2-C3 64°; O1-C2-C3-C4 6°; C3-C4-C5-C6 -180°; C5-C6-C7-C8 -179°; C7-C8-C9-C10 150° | 0.017 |
| 3 | H12-O1-C2-C3 -55°; O1-C2-C3-C4 121°; C3-C4-C5-C6 -179°; C5-C6-C7-C8 -179°; C7-C8-C9-C10 -75° | 0.042 |
| 4 | H12-O1-C2-C3 -180°; O1-C2-C3-C4 0°; C3-C4-C5-C6 179°; C5-C6-C7-C8 177°; C7-C8-C9-C10 -56° | 0.091 |
| 5 | H12-O1-C2-C3 170°; O1-C2-C3-C4 125°; C3-C4-C5-C6 180°; C5-C6-C7-C8 180°; C7-C8-C9-C10 -70° | 0.098 |

**OC\C=C/C=C/C=C/[C@H]1CO1**

| conformer | shape | energy above the lowest (eV) |
| --- | --- | --- |
| 1 | H12-O1-C2-C3 55°; O1-C2-C3-C4 -118°; C3-C4-C5-C6 -180°; C5-C6-C7-C8 180°; C7-C8-C9-C10 -68° | 0.000 |
| 2 | H12-O1-C2-C3 -45°; O1-C2-C3-C4 -55°; C3-C4-C5-C6 -178°; C5-C6-C7-C8 180°; C7-C8-C9-C10 -67° | 0.045 |
| 3 | H12-O1-C2-C3 -174°; O1-C2-C3-C4 -135°; C3-C4-C5-C6 -179°; C5-C6-C7-C8 -180°; C7-C8-C9-C10 -68° | 0.048 |
| 4 | H12-O1-C2-C3 55°; O1-C2-C3-C4 109°; C3-C4-C5-C6 179°; C5-C6-C7-C8 -180°; C7-C8-C9-C10 -68° | 0.056 |
| 5 | H12-O1-C2-C3 -56°; O1-C2-C3-C4 123°; C3-C4-C5-C6 179°; C5-C6-C7-C8 -179°; C7-C8-C9-C10 37° | 0.078 |

**FCC1=CC1**

| conformer | shape | energy above the lowest (eV) |
| --- | --- | --- |
| 1 | F1-C2-C3-C4 1° | 0.000 |
| 2 | F1-C2-C3-C4 -138° | 0.035 |

10
FCC1=CC1 conformer 1, 0.000 eV
F 0.617 2.133 -0.953
C 0.828 1.203 0.047
C -0.058 0.045 -0.113
C -0.983 -0.605 -0.737
C -0.440 -1.277 0.497
H 1.873 0.891 0.005
H 0.649 1.689 1.007
H -1.681 -0.670 -1.548
H 0.232 -2.123 0.393
H -1.037 -1.288 1.404

10
FCC1=CC1 conformer 2, 0.035 eV
F 1.560 -0.258 1.650
C 1.420 -0.272 0.271
C 0.002 -0.138 -0.098
C -1.011 -0.482 -0.826
C -1.245 0.676 0.112
H 1.835 -1.207 -0.101
H 1.996 0.566 -0.124
H -1.431 -1.084 -1.609
H -1.306 1.682 -0.291
H -1.821 0.516 1.016

**O=C(OCC1CC1)c1cccc(S)c1**

| conformer | shape | energy above the lowest (eV) |
| --- | --- | --- |
| 1 | O1-C2-O3-C4 -1°; C2-O3-C4-C5 -95°; O3-C4-C5-C6 153°; O1-C2-C8-C9 179°; C11-C12-S13-H25 -179° | 0.000 |
| 2 | O1-C2-O3-C4 0°; C2-O3-C4-C5 -79°; O3-C4-C5-C6 -76°; O1-C2-C8-C9 177°; C11-C12-S13-H25 -180° | 0.001 |
| 3 | O1-C2-O3-C4 0°; C2-O3-C4-C5 -178°; O3-C4-C5-C6 82°; O1-C2-C8-C9 180°; C11-C12-S13-H25 176° | 0.005 |
| 4 | O1-C2-O3-C4 -1°; C2-O3-C4-C5 -78°; O3-C4-C5-C6 -77°; O1-C2-C8-C9 -2°; C11-C12-S13-H25 -178° | 0.006 |
| 5 | O1-C2-O3-C4 -1°; C2-O3-C4-C5 -178°; O3-C4-C5-C6 81°; O1-C2-C8-C9 -1°; C11-C12-S13-H25 1° | 0.013 |